# Calculated conformers (isolated molecules, atoms numbered as in the SMILES, hydrogens last, machine-learned potential, ±0.4 kJ/mol)

## CC[C@@H](O)CC(=O)CC=O

conformer: shape | relative energy (kJ/mol)
- 1: C1-C2-C3-O4 63°; C2-C3-O4-H17 -174°; C2-C3-C5-C6 179°; C3-C5-C6-O7 7°; C5-C6-C8-C9 76°; hydrogen bond O4-H···O7 2.10 Å | 0.0
- 2: C1-C2-C3-O4 62°; C2-C3-O4-H17 -175°; C2-C3-C5-C6 178°; C3-C5-C6-O7 9°; C5-C6-C8-C9 -168°; hydrogen bond O4-H···O7 2.12 Å | 2.2
- 3: C1-C2-C3-O4 174°; C2-C3-O4-H17 -174°; C2-C3-C5-C6 179°; C3-C5-C6-O7 9°; C5-C6-C8-C9 76°; hydrogen bond O4-H···O7 2.09 Å | 2.4
- 4: C1-C2-C3-O4 174°; C2-C3-O4-H17 -172°; C2-C3-C5-C6 -179°; C3-C5-C6-O7 1°; C5-C6-C8-C9 167°; hydrogen bond O4-H···O7 2.12 Å | 4.4
- 5: C1-C2-C3-O4 61°; C2-C3-O4-H17 68°; C2-C3-C5-C6 -65°; C3-C5-C6-O7 -20°; C5-C6-C8-C9 -76°; hydrogen bond O4-H···O7 2.07 Å | 5.1

## C=Cc1ccnc(O)c1

- 1: C1-C2-C3-C4 2°; N6-C7-O8-H15 0° | 0.0
- 2: C1-C2-C3-C4 169°; N6-C7-O8-H15 0° | 1.1
- 3: C1-C2-C3-C4 1°; N6-C7-O8-H15 180° | 21.3
- 4: C1-C2-C3-C4 -166°; N6-C7-O8-H15 180° | 22.2

## FC(F)[C@@H]1CCC=C[C@@H]1c1ccccc1

- 1: F1-C2-C4-C5 -177°; C8-C9-C10-C11 -39° | 0.0
- 2: F1-C2-C4-C5 -53°; C8-C9-C10-C11 148° | 10.8
- 3: F1-C2-C4-C5 176°; C8-C9-C10-C11 140° | 10.9
- 4: F1-C2-C4-C5 -157°; C8-C9-C10-C11 151° | 13.4
- 5: F1-C2-C4-C5 80°; C8-C9-C10-C11 -32° | 21.8

## FC(F)[C@@H]1CCC=C[C@H]1c1ccccc1

- 1: F1-C2-C4-C5 -60°; C8-C9-C10-C11 52° | 0.0
- 2: F1-C2-C4-C5 -172°; C8-C9-C10-C11 -153° | 3.2
- 3: F1-C2-C4-C5 66°; C8-C9-C10-C11 57° | 9.3
- 4: F1-C2-C4-C5 -169°; C8-C9-C10-C11 32° | 10.5
- 5: F1-C2-C4-C5 -52°; C8-C9-C10-C11 33° | 12.2

## COc1cccc(C(=O)OCN(C)C)c1

- 1: C1-O2-C3-C4 179°; C6-C7-C8-O9 177°; C7-C8-O10-C11 176°; C8-O10-C11-N12 -100°; O10-C11-N12-C13 68° | 0.0
- 2: C1-O2-C3-C4 180°; C6-C7-C8-O9 178°; C7-C8-O10-C11 -180°; C8-O10-C11-N12 177°; O10-C11-N12-C13 -65° | 1.4
- 3: C1-O2-C3-C4 180°; C6-C7-C8-O9 -2°; C7-C8-O10-C11 -179°; C8-O10-C11-N12 177°; O10-C11-N12-C13 -65° | 3.1
- 4: C1-O2-C3-C4 0°; C6-C7-C8-O9 0°; C7-C8-O10-C11 180°; C8-O10-C11-N12 -180°; O10-C11-N12-C13 65° | 4.2

## O=C(Nc1cncnn1)N[C@@H]1CCc2c[nH]nc2C1

- 1: O1-C2-N3-C4 179°; C2-N3-C4-C5 -179°; O1-C2-N10-C11 -2°; C2-N10-C11-C12 -78°; hydrogen bond N10-H···N9 1.95 Å | 0.0
- 2: O1-C2-N3-C4 -4°; C2-N3-C4-C5 12°; O1-C2-N10-C11 -8°; C2-N10-C11-C12 -72° | 5.9
- 3: O1-C2-N3-C4 179°; C2-N3-C4-C5 -180°; O1-C2-N10-C11 -2°; C2-N10-C11-C12 61°; hydrogen bond N10-H···N9 1.93 Å | 7.2
- 4: O1-C2-N3-C4 -2°; C2-N3-C4-C5 8°; O1-C2-N10-C11 -8°; C2-N10-C11-C12 -74° | 8.1
- 5: O1-C2-N3-C4 1°; C2-N3-C4-C5 -10°; O1-C2-N10-C11 10°; C2-N10-C11-C12 -161° | 11.0